# Bond strengths, calculated (isolated molecules, 298.15 K, from a machine-learned potential, ±0.02 eV)

## C=C=Cc1ccco1

{"bond": "C-H", "radicals_formed": "[CH]=C=Cc1ccco1 + [H]", "bond_dissociation_enthalpy_ev": 3.532}
{"bond": "C-H", "radicals_formed": "C=C=[C]c1ccco1 + [H]", "bond_dissociation_enthalpy_ev": 3.730}
{"bond": "C-C", "radicals_formed": "[CH]=C=C + [c]1ccco1", "bond_dissociation_enthalpy_ev": 4.492}
{"bond": "C-H", "radicals_formed": "C=C=Cc1c[c]co1 + [H]", "bond_dissociation_enthalpy_ev": 5.187}
{"bond": "C-H", "radicals_formed": "C=C=Cc1[c]cco1 + [H]", "bond_dissociation_enthalpy_ev": 5.196}
{"bond": "C-H", "radicals_formed": "C=C=Cc1cc[c]o1 + [H]", "bond_dissociation_enthalpy_ev": 5.204}

## NC(=O)C1CC(C2CC2)CO1

{"bond": "C-C", "radicals_formed": "N[C]=O + [CH]1CC(C2CC2)CO1", "bond_dissociation_enthalpy_ev": 3.676}
{"bond": "C-H", "radicals_formed": "NC(=O)[C]1CC(C2CC2)CO1 + [H]", "bond_dissociation_enthalpy_ev": 3.736}
{"bond": "C-H", "radicals_formed": "NC(=O)C1CC(C2CC2)[CH]O1 + [H]", "bond_dissociation_enthalpy_ev": 4.109}
{"bond": "C-H", "radicals_formed": "NC(=O)C1C[C](C2CC2)CO1 + [H]", "bond_dissociation_enthalpy_ev": 4.162}
{"bond": "C-C", "radicals_formed": "NC(=O)C1C[CH]CO1 + [CH]1CC1", "bond_dissociation_enthalpy_ev": 4.234}
{"bond": "C-H", "radicals_formed": "NC(=O)C1[CH]C(C2CC2)CO1 + [H]", "bond_dissociation_enthalpy_ev": 4.307}
{"bond": "C-N", "radicals_formed": "[NH2] + O=[C]C1CC(C2CC2)CO1", "bond_dissociation_enthalpy_ev": 4.424}
{"bond": "C-H", "radicals_formed": "NC(=O)C1CC([C]2CC2)CO1 + [H]", "bond_dissociation_enthalpy_ev": 4.626}
{"bond": "C-H", "radicals_formed": "NC(=O)C1CC(C2[CH]C2)CO1 + [H]", "bond_dissociation_enthalpy_ev": 4.725}
{"bond": "N-H", "radicals_formed": "[NH]C(=O)C1CC(C2CC2)CO1 + [H]", "bond_dissociation_enthalpy_ev": 5.001}

## CCCC(C=O)CCCl

{"bond": "C-C", "radicals_formed": "CCC[CH]C=O + [CH2]CCl", "bond_dissociation_enthalpy_ev": 3.439}
{"bond": "C-C", "radicals_formed": "[CH2]CC + O=C[CH]CCCl", "bond_dissociation_enthalpy_ev": 3.464}
{"bond": "C-C", "radicals_formed": "CCC[CH]CCCl + [CH]=O", "bond_dissociation_enthalpy_ev": 3.585}
{"bond": "C-Cl", "radicals_formed": "[CH2]CC(C=O)CCC + [Cl]", "bond_dissociation_enthalpy_ev": 3.706}
{"bond": "C-H", "radicals_formed": "CCC[C](C=O)CCCl + [H]", "bond_dissociation_enthalpy_ev": 3.804}
{"bond": "C-C", "radicals_formed": "[CH2]C + [CH2]C(C=O)CCCl", "bond_dissociation_enthalpy_ev": 3.839}
{"bond": "C-C", "radicals_formed": "[CH2]C(C=O)CCC + [CH2]Cl", "bond_dissociation_enthalpy_ev": 3.857}
{"bond": "C-C", "radicals_formed": "[CH3] + [CH2]CC(C=O)CCCl", "bond_dissociation_enthalpy_ev": 3.871}
{"bond": "C-H", "radicals_formed": "CCCC([C]=O)CCCl + [H]", "bond_dissociation_enthalpy_ev": 3.884}
{"bond": "C-H", "radicals_formed": "CCCC(C=O)C[CH]Cl + [H]", "bond_dissociation_enthalpy_ev": 4.240}
{"bond": "C-H", "radicals_formed": "C[CH]CC(C=O)CCCl + [H]", "bond_dissociation_enthalpy_ev": 4.254}
{"bond": "C-H", "radicals_formed": "CC[CH]C(C=O)CCCl + [H]", "bond_dissociation_enthalpy_ev": 4.306}
{"bond": "C-H", "radicals_formed": "CCCC([CH]CCl)C=O + [H]", "bond_dissociation_enthalpy_ev": 4.316}
{"bond": "C-H", "radicals_formed": "[CH2]CCC(C=O)CCCl + [H]", "bond_dissociation_enthalpy_ev": 4.408}